## Computed bonds broken and formed (isolated molecules, 298.15 K, bond dissociation enthalpies in kJ/mol, ±2 kJ/mol)

CCC(N)CCc1ccccc1 + ClCl -> CCC(N)CCc1cccc(Cl)c1 + Cl: ΔH -121.3 kJ/mol
  broken: C-H in CCC(N)CCc1ccccc1 470.0, Cl-Cl in ClCl 242.0
  formed: C-Cl in CCC(N)CCc1cccc(Cl)c1 402.2, H-Cl in Cl 431.1

CCc1ccncc1C(C)(C)C + OO -> CC(C)(C)c1cnccc1CO + CO: ΔH -189.1 kJ/mol
  broken: C-C in CCc1ccncc1C(C)(C)C 324.8, O-O in OO 209.5
  formed: C-O in CC(C)(C)c1cnccc1CO 339.3, C-O in CO 384.1